**Computed geometry (gas phase, Å, at the energy minimum)**

23
C10H11NO
H -1.401 0.769 1.223
C 1.634 1.245 0.349
H -4.197 -1.366 -1.704
H -0.052 2.343 -0.228
C -0.082 -0.884 1.068
H 2.504 0.674 2.810
C -2.455 -0.391 -2.705
C 2.258 -0.000 0.902
C 1.231 -1.046 1.229
H -0.464 0.660 -2.518
H 1.607 -1.976 1.641
N 3.099 0.375 2.048
C 0.324 1.409 0.169
C -1.509 0.025 -0.725
H 2.319 2.050 0.119
O -2.690 -0.617 -0.498
H 3.615 -0.430 2.379
C -1.315 0.189 -2.058
H -2.654 -0.446 -3.761
H -0.767 -1.678 1.340
H 2.944 -0.403 0.149
C -0.699 0.359 0.487
C -3.249 -0.862 -1.716
SMILES: N[C@@H]1C=C[C@@H](c2ccco2)C=C1

23
C10H11NS
C -1.948 1.104 -1.371
C -0.936 1.927 -0.627
C -0.180 -0.662 -1.450
S 0.155 -1.012 1.810
H 3.493 -2.124 2.549
H -3.623 1.778 -0.395
H 0.138 -1.654 -1.746
C 0.817 0.145 -0.666
C -1.401 -0.233 -1.764
H -2.080 -0.878 -2.308
H 1.132 -2.210 3.695
H 1.718 0.276 -1.275
C 0.285 1.503 -0.303
H -1.255 2.918 -0.320
C 1.376 -1.766 2.745
C 1.270 -0.601 0.563
C 2.528 -1.037 0.874
N -3.193 0.889 -0.618
H 0.948 2.141 0.268
H 3.376 -0.881 0.225
C 2.591 -1.708 2.128
H -2.239 1.640 -2.280
H -2.969 0.444 0.265
SMILES: N[C@@H]1C=C[C@H](c2cccs2)C=C1

22
C8H10F3N
H 1.872 -1.701 0.557
C -0.183 0.111 -1.562
F -1.270 1.145 1.727
C 0.976 -1.224 0.177
H 2.229 1.367 -1.691
C 1.133 -0.377 -1.046
C -0.173 -1.398 0.828
C -1.344 -0.050 -0.928
H 1.620 -0.972 -1.828
C -1.469 -0.796 0.368
F -3.246 0.588 1.076
H -2.257 0.346 -1.354
H 3.054 0.419 -0.468
F -2.242 -0.573 2.588
H 0.742 2.143 0.006
H 1.488 1.263 1.134
H -0.207 -2.011 1.718
H -0.169 0.647 -2.503
N 1.639 1.748 0.259
C -2.054 0.100 1.446
C 2.080 0.815 -0.761
H -2.216 -1.590 0.258
SMILES: NC[C@@H]1C=C[C@H](C(F)(F)F)C=C1